**Geometry (computed, gas phase, Å, at the energy minimum)**

Brc1ccnc(Br)n1, C4H2Br2N2

Rotational constants (GHz): 2.254, 0.406, 0.344

10
Brc1ccnc(Br)n1 C4H2Br2N2
C 0.42 -0.79 -0.77
N -0.81 0.79 1.05
Br -2.84 -1.00 1.46
C -1.24 -0.40 0.67
Br 1.24 -1.92 -2.03
N -0.70 -1.23 -0.22
C 0.32 1.19 0.47
H 0.70 2.16 0.78
C 1.00 0.43 -0.47
H 1.91 0.77 -0.94

NS(=O)(=O)c1sc(O)nc1CCO, C5H8N2O4S2

Rotational constants (GHz): 0.891, 0.586, 0.404

21
NS(=O)(=O)c1sc(O)nc1CCO C5H8N2O4S2
S -0.17 -2.66 0.18
H 3.10 -2.97 -0.86
C 0.60 1.07 -1.16
O -3.01 -1.49 0.31
O 2.30 -3.33 -0.45
H -0.32 1.37 -1.65
O -0.16 2.13 0.91
H -1.93 -0.71 2.51
H 1.41 1.13 -1.89
N -1.98 0.07 1.87
C 1.41 -2.34 -0.43
C 0.51 -0.36 -0.72
O -2.35 0.80 -0.44
C -0.56 -1.00 -0.16
H -1.23 0.76 2.00
S -2.11 -0.39 0.32
H -0.97 2.31 0.41
H 1.77 1.70 0.55
C 0.91 2.04 -0.02
N 1.64 -1.14 -0.87
H 1.13 3.02 -0.43

C=C[C@@H](C#CC)C[C@H](C=C)OC(C)=O, C12H16O2

Rotational constants (GHz): 0.741, 0.527, 0.432

30
C=C[C@@H](C#CC)C[C@H](C=C)OC(C)=O C12H16O2
C -0.26 -2.66 0.66
H -1.35 -1.46 -1.65
C -1.31 0.16 1.81
C 2.41 1.01 -1.21
H 0.59 -0.71 0.56
O -1.47 -0.61 0.71
H 0.13 2.77 -0.65
C -0.07 0.27 -1.88
C 3.76 1.41 -0.82
C -0.87 2.46 -0.89
H -2.47 1.40 3.08
C -1.11 1.29 -1.47
C -2.62 0.78 2.20
H -1.68 3.13 -0.65
H 3.82 1.53 0.26
H -2.99 1.39 1.38
H -3.35 0.00 2.40
H 0.71 -4.18 1.75
C -0.36 -1.14 -1.33
H 1.53 -2.52 1.76
C 0.71 -3.15 1.43
H -0.13 0.19 -2.97
C -0.28 -1.24 0.19
H -2.13 1.00 -1.70
H -1.09 -3.29 0.34
H 4.48 0.65 -1.12
O -0.26 0.32 2.38
H 4.03 2.35 -1.29
C 1.29 0.69 -1.53
H 0.37 -1.83 -1.75

CC/C(CB(O)O)=N\O, C4H10BNO3

Rotational constants (GHz): 2.657, 0.935, 0.742

19
CC/C(CB(O)O)=N\O C4H10BNO3
N -0.21 0.36 1.39
C 0.95 1.99 -1.14
B -1.43 -1.91 0.08
H -0.28 -0.88 -1.48
C 0.37 0.04 0.30
O 0.33 1.52 1.97
H 1.77 2.54 -1.61
H -2.65 -3.36 -0.32
C 1.50 0.84 -0.30
C -0.13 -1.17 -0.44
H 2.09 0.17 -0.92
H 0.38 2.68 -0.52
H -0.18 1.61 2.78
O -1.86 -2.95 -0.70
H 0.69 -1.89 -0.48
H 2.13 1.23 0.50
H -1.67 -0.84 1.63
O -2.11 -1.59 1.20
H 0.30 1.62 -1.93

CP(C)c1ccc2c(NC(=O)c3ccnnc3)ccnc2n1, C15H14N5OP

Rotational constants (GHz): 0.568, 0.111, 0.095

36
CP(C)c1ccc2c(NC(=O)c3ccnnc3)ccnc2n1 C15H14N5OP
H 0.02 -0.95 -1.18
C 0.64 -0.14 -0.82
N -1.35 -1.09 1.05
N 2.31 1.94 0.04
P 3.74 2.08 -2.27
H -2.96 -1.94 -0.93
O -2.44 -1.55 3.01
C 1.37 1.43 0.88
H -4.82 -5.60 1.55
C 2.42 1.44 -1.18
H -1.19 0.20 3.44
H 2.16 2.00 -4.14
C 0.49 0.39 0.49
H 1.93 3.49 -3.19
N 1.33 2.00 2.11
C 0.44 1.54 2.95
N -4.54 -4.69 -0.26
H 3.31 3.33 -4.30
C -0.47 -0.07 1.44
H 4.73 3.33 -0.46
C 1.60 0.38 -1.64
C 2.67 2.80 -3.59
H -1.25 -1.42 0.11
H 1.74 -0.02 -2.64
N -4.03 -3.67 -0.94
H 0.42 2.01 3.93
C -0.49 0.51 2.69
C -2.27 -1.75 1.82
C -4.36 -4.75 1.06
C 4.20 3.60 -1.37
C -3.31 -2.75 -0.29
C -3.63 -3.82 1.79
H 4.86 4.19 -2.01
H -3.51 -3.89 2.86
H 3.32 4.19 -1.09
C -3.06 -2.78 1.08